# Isomers of C17H27N3O4 (computed, gas phase, 298.15 K, from a machine-learned potential, ±1.4 kJ/mol)

isomer: enthalpy above the lowest of these (kJ/mol)
CO[C@](O)([C@@H]1CC[C@]2(C(=O)OCC(C)C)C[C@]12C)n1ncnc1C: 0.0
CO[C@](O)([C@H]1CC[C@]2(C(=O)OCC(C)C)C[C@]12C)n1ncnc1C: 5.5